Conformers, calculated (isolated molecules, atoms numbered as in the SMILES, hydrogens last, from a machine-learned potential, ±0.4 kJ/mol):

CC(C)(C)C(c1ccccc1)c1ccccc1

conformer: shape | relative energy (kJ/mol)
- 1: C1-C2-C5-C6 -54°; C2-C5-C6-C7 -72°; C2-C5-C12-C13 -108° | 0.00
- 2: C1-C2-C5-C6 -70°; C2-C5-C6-C7 64°; C2-C5-C12-C13 -79° | 0.06
- 3: C1-C2-C5-C6 -178°; C2-C5-C6-C7 96°; C2-C5-C12-C13 -121° | 0.32

CC(C)(C)[C@H](c1ccccc1)c1ccncc1

- 1: C1-C2-C5-C6 -172°; C2-C5-C6-C7 108°; C2-C5-C12-C13 -108° | 0.00
- 2: C1-C2-C5-C6 63°; C2-C5-C6-C7 100°; C2-C5-C12-C13 -116° | 0.05
- 3: C1-C2-C5-C6 -171°; C2-C5-C6-C7 -64°; C2-C5-C12-C13 82° | 0.14

CC(C)[C@H](B(O)O)c1ccccc1

- 1: C1-C2-C4-B5 -170°; C2-C4-B5-O6 36°; C4-B5-O6-H22 177°; C4-B5-O7-H23 4°; C2-C4-C8-C9 80° | 0.00
- 2: C1-C2-C4-B5 55°; C2-C4-B5-O6 30°; C4-B5-O6-H22 176°; C4-B5-O7-H23 6°; C2-C4-C8-C9 -93° | 5.74
- 3: C1-C2-C4-B5 -58°; C2-C4-B5-O6 -42°; C4-B5-O6-H22 -177°; C4-B5-O7-H23 175°; C2-C4-C8-C9 -123° | 13.32